Vibrations, calculated (isolated molecules, harmonic):

C#Cc1cc(-c2ccc(OC)cc2)[nH]n1, C12H10N2O

Harmonic vibrations (cm^-1): 42, 50, 75, 99, 142, 162, 219, 244, 271, 285, 375, 414, 422, 466, 483, 524, 550, 563, 579, 620, 644, 656, 670, 698, 707, 737, 813, 816, 827, 849, 955, 975, 982, 1001, 1031, 1077, 1090, 1130, 1183, 1195, 1200, 1204, 1214, 1282, 1301, 1336, 1340, 1422, 1431, 1466, 1478, 1483, 1508, 1517, 1545, 1616, 1629, 1670, 2181, 3024, 3094, 3162, 3178, 3189, 3209, 3224, 3274, 3465, 3671
Zero-point energy: 508 kJ/mol
Entropy at 298.15 K (vibrations below 60 cm^-1 counted as 60): 473.5 J/(mol K)
Rotational constants (GHz): 2.512, 0.236, 0.219

C#Cc1cc(-c2ccccc2)[nH]n1, C11H8N2

Harmonic vibrations (cm^-1): 45, 77, 90, 159, 176, 293, 312, 398, 409, 461, 502, 548, 565, 598, 621, 626, 670, 695, 704, 707, 710, 774, 821, 858, 932, 982, 989, 1001, 1008, 1018, 1050, 1088, 1101, 1175, 1200, 1202, 1205, 1293, 1325, 1356, 1422, 1442, 1471, 1496, 1527, 1610, 1631, 1662, 2183, 3176, 3185, 3194, 3202, 3212, 3275, 3466, 3671
Zero-point energy: 422 kJ/mol
Entropy at 298.15 K (vibrations below 60 cm^-1 counted as 60): 423.0 J/(mol K)
Rotational constants (GHz): 2.954, 0.389, 0.350